Enthalpies of homolysis, calculated (isolated molecules, 298.15 K, some bonds left out, machine-learned potential, ±1.9 kJ/mol)

**C=CCCS(C)(=O)=O**

bond: radicals formed | enthalpy of homolysis (kJ/mol)
C-H: [CH]=CCCS(C)(=O)=O + [H] | 463
C-H: C=[C]CCS(C)(=O)=O + [H] | 453
C-H: C=CC[CH]S(C)(=O)=O + [H] | 419
C-C: [CH]=C + [CH2]CS(C)(=O)=O | 416
C-H: C=C[CH]CS(C)(=O)=O + [H] | 353
C-C: [CH2]C=C + [CH2]S(C)(=O)=O | 326
C-S: [CH2]CC=C + C[S](=O)=O | 302
C-S: C=CCC[S](=O)=O + [CH3] | 298

**CC#CCS(C)(=O)=O**

C-C: [CH3] + [C]#CCS(C)(=O)=O | 533
C-C: [C]#CC + [CH2]S(C)(=O)=O | 527
C-H: [CH2]S(=O)(=O)CC#CC + [H] | 438
C-H: [CH2]C#CCS(C)(=O)=O + [H] | 382
C-H: CC#C[CH]S(C)(=O)=O + [H] | 378
C-S: CC#CC[S](=O)=O + [CH3] | 304
C-S: [CH2]C#CC + C[S](=O)=O | 248

**CC(=O)CCS(C)(=O)=O**

C-H: [CH2]S(=O)(=O)CCC(C)=O + [H] | 437
C-H: CC(=O)C[CH]S(C)(=O)=O + [H] | 421
C-H: [CH2]C(=O)CCS(C)(=O)=O + [H] | 405
C-H: CC(=O)[CH]CS(C)(=O)=O + [H] | 385
C-C: [CH2]C(C)=O + [CH2]S(C)(=O)=O | 371
C-C: [CH3] + CS(=O)(=O)CC[C]=O | 362
C-C: C[C]=O + [CH2]CS(C)(=O)=O | 352
C-S: [CH2]CC(C)=O + C[S](=O)=O | 307
C-S: CC(=O)CC[S](=O)=O + [CH3] | 302

**COc1ccc(CS(C)(=O)=O)cc1**

C-H: COc1[c]cc(CS(C)(=O)=O)cc1 + [H] | 472
C-H: COc1c[c]c(CS(C)(=O)=O)cc1 + [H] | 471
C-C: COc1cc[c]cc1 + [CH2]S(C)(=O)=O | 452
C-H: [CH2]S(=O)(=O)Cc1ccc(OC)cc1 + [H] | 438
C-O: C[O] + CS(=O)(=O)Cc1cc[c]cc1 | 429
C-H: [CH2]Oc1ccc(CS(C)(=O)=O)cc1 + [H] | 410
C-H: COc1ccc([CH]S(C)(=O)=O)cc1 + [H] | 379
C-S: COc1ccc(C[S](=O)=O)cc1 + [CH3] | 302
C-O: [CH3] + CS(=O)(=O)Cc1ccc([O])cc1 | 276
C-S: [CH2]c1ccc(OC)cc1 + C[S](=O)=O | 255

**CS(=O)(=O)CB(O)O**

B-O: CS(=O)(=O)C[B]O + [OH] | 631
O-H: CS(=O)(=O)CB([O])O + [H] | 489
C-B: [CH2]S(C)(=O)=O + O[B]O | 469
C-H: [CH2]S(=O)(=O)CB(O)O + [H] | 439
C-H: CS(=O)(=O)[CH]B(O)O + [H] | 415
C-S: [CH3] + O=[S](=O)CB(O)O | 306
C-S: C[S](=O)=O + [CH2]B(O)O | 306

**CS(=O)(=O)CBr**

C-H: [CH2]S(=O)(=O)CBr + [H] | 439
C-H: CS(=O)(=O)[CH]Br + [H] | 414
C-S: [CH3] + O=[S](=O)CBr | 309
C-Br: [CH2]S(C)(=O)=O + [Br] | 288
C-S: C[S](=O)=O + [CH2]Br | 280